## Computed conformers (gas phase, atoms numbered as in the SMILES, hydrogens last, machine-learned potential, ±0.004 eV)

### C=CCOP(=O)(OC)OC

conformer: shape, energy above the lowest (eV)
1: C1-C2-C3-O4 1°; C2-C3-O4-P5 168°; C3-O4-P5-O6 -43°; O4-P5-O7-C8 84°; O4-P5-O9-C10 -171°, 0.000
2: C1-C2-C3-O4 1°; C2-C3-O4-P5 175°; C3-O4-P5-O6 -42°; O4-P5-O7-C8 85°; O4-P5-O9-C10 -170°, 0.001
3: C1-C2-C3-O4 127°; C2-C3-O4-P5 -175°; C3-O4-P5-O6 43°; O4-P5-O7-C8 170°; O4-P5-O9-C10 -83°, 0.012
4: C1-C2-C3-O4 125°; C2-C3-O4-P5 165°; C3-O4-P5-O6 -42°; O4-P5-O7-C8 83°; O4-P5-O9-C10 -171°, 0.014
5: C1-C2-C3-O4 1°; C2-C3-O4-P5 -180°; C3-O4-P5-O6 -37°; O4-P5-O7-C8 75°; O4-P5-O9-C10 54°, 0.029

### CCCOP(=O)(OC)OC

1: C1-C2-C3-O4 -64°; C2-C3-O4-P5 176°; C3-O4-P5-O6 44°; O4-P5-O7-C8 -84°; O4-P5-O9-C10 171°, 0.000
2: C1-C2-C3-O4 61°; C2-C3-O4-P5 92°; C3-O4-P5-O6 -42°; O4-P5-O7-C8 -171°; O4-P5-O9-C10 83°, 0.007
3: C1-C2-C3-O4 -178°; C2-C3-O4-P5 -94°; C3-O4-P5-O6 40°; O4-P5-O7-C8 -83°; O4-P5-O9-C10 171°, 0.008
4: C1-C2-C3-O4 63°; C2-C3-O4-P5 -178°; C3-O4-P5-O6 -41°; O4-P5-O7-C8 76°; O4-P5-O9-C10 53°, 0.030
5: C1-C2-C3-O4 62°; C2-C3-O4-P5 169°; C3-O4-P5-O6 177°; O4-P5-O7-C8 -88°; O4-P5-O9-C10 176°, 0.031

### COC(=O)COP(=O)(OC)OC

1: C1-O2-C3-O4 1°; O2-C3-C5-O6 177°; C3-C5-O6-P7 -84°; C5-O6-P7-O8 10°; O6-P7-O9-C10 -85°, 0.000
2: C1-O2-C3-O4 -1°; O2-C3-C5-O6 176°; C3-C5-O6-P7 88°; C5-O6-P7-O8 -8°; O6-P7-O9-C10 179°, 0.000
3: C1-O2-C3-O4 -1°; O2-C3-C5-O6 177°; C3-C5-O6-P7 98°; C5-O6-P7-O8 31°; O6-P7-O9-C10 -72°, 0.022
4: C1-O2-C3-O4 0°; O2-C3-C5-O6 179°; C3-C5-O6-P7 95°; C5-O6-P7-O8 -176°; O6-P7-O9-C10 177°, 0.056
5: C1-O2-C3-O4 -6°; O2-C3-C5-O6 -16°; C3-C5-O6-P7 -76°; C5-O6-P7-O8 24°; O6-P7-O9-C10 -80°, 0.062

### COCOP(=O)(OC)OC

1: C1-O2-C3-O4 -65°; O2-C3-O4-P5 -72°; C3-O4-P5-O6 -39°; O4-P5-O7-C8 70°; O4-P5-O9-C10 -106°, 0.000
2: C1-O2-C3-O4 75°; O2-C3-O4-P5 -117°; C3-O4-P5-O6 36°; O4-P5-O7-C8 173°; O4-P5-O9-C10 -80°, 0.021
3: C1-O2-C3-O4 69°; O2-C3-O4-P5 179°; C3-O4-P5-O6 -41°; O4-P5-O7-C8 82°; O4-P5-O9-C10 -170°, 0.057
4: C1-O2-C3-O4 -68°; O2-C3-O4-P5 -149°; C3-O4-P5-O6 -178°; O4-P5-O7-C8 86°; O4-P5-O9-C10 -177°, 0.078
5: C1-O2-C3-O4 70°; O2-C3-O4-P5 179°; C3-O4-P5-O6 35°; O4-P5-O7-C8 -76°; O4-P5-O9-C10 -55°, 0.092

### COP(=O)(OC)OC (trimethyl phosphate)

1: C1-O2-P3-O4 45°; O2-P3-O5-C6 -84°; O2-P3-O7-C8 169°, 0.000
2: C1-O2-P3-O4 39°; O2-P3-O5-C6 -75°; O2-P3-O7-C8 -55°, 0.036
3: C1-O2-P3-O4 -42°; O2-P3-O5-C6 52°; O2-P3-O7-C8 168°, 0.079

### COP(=O)(OC)OCC(C)C

1: C1-O2-P3-O4 42°; O2-P3-O5-C6 -84°; O2-P3-O7-C8 172°; P3-O7-C8-C9 180°; O7-C8-C9-C10 176°, 0.000
2: C1-O2-P3-O4 46°; O2-P3-O5-C6 -83°; O2-P3-O7-C8 169°; P3-O7-C8-C9 -130°; O7-C8-C9-C10 -175°, 0.003
3: C1-O2-P3-O4 43°; O2-P3-O5-C6 -84°; O2-P3-O7-C8 172°; P3-O7-C8-C9 -176°; O7-C8-C9-C10 63°, 0.007
4: C1-O2-P3-O4 46°; O2-P3-O5-C6 -82°; O2-P3-O7-C8 164°; P3-O7-C8-C9 -123°; O7-C8-C9-C10 178°, 0.011
5: C1-O2-P3-O4 39°; O2-P3-O5-C6 -75°; O2-P3-O7-C8 -55°; P3-O7-C8-C9 157°; O7-C8-C9-C10 -63°, 0.029